## Isomers of C13H13NO (calculated, isolated molecules, 298.15 K, ±0.011 eV)

isomer                             relative enthalpy (eV)
C#CC[C@@H]1C(=O)N[C@@H]1Cc1ccccc1  0.044
C#CC[C@@H]1C(=O)N[C@H]1Cc1ccccc1   0.000